Calculated geometry (gas phase, Å, at the energy minimum)

34
C15H18O
H -1.6418 0.9679 3.2184
C -0.6112 -1.8534 -1.8603
H 2.7002 -1.2835 -2.1555
C -1.9114 -0.9963 2.5435
O 1.8875 1.2402 3.6911
H -0.9892 4.4504 -1.6432
H 0.4955 -0.5986 1.6688
H 2.1291 -3.5517 -2.8976
H -1.4653 1.3589 0.2731
C 1.6659 -1.1309 -1.8743
H -2.2014 3.3784 -0.7502
C 1.0871 -3.2816 -3.0583
H -1.9963 -0.5720 -0.8404
C -1.2010 0.1191 2.7041
C -0.9647 -0.7216 -1.1328
C 0.2122 0.3020 2.2273
H -2.9213 -1.0778 2.9190
H 0.8046 2.9028 -1.1038
H 1.0510 -0.5418 4.0963
C 0.7092 -2.0758 -2.2450
H 1.4449 1.6834 1.1458
C 1.1274 0.3398 3.4342
C -0.4018 1.4460 0.0361
C 1.3143 -0.0002 -1.1472
C -1.1824 3.5558 -1.0693
H -1.4998 -1.8516 2.0233
H 2.0839 0.7101 -0.8715
C -0.2074 2.7011 -0.7668
H 0.4675 -4.1390 -2.8012
C 0.3834 1.5369 1.3520
H 0.0572 2.4214 1.9026
C -0.0093 0.2227 -0.7649
H 0.9560 -3.0869 -4.1236
H -1.3728 -2.5744 -2.1298
SMILES: C=C[C@H](C=O)C[C@@H](C=C)c1ccc(C)cc1